**Calculated bond lengths and angles of O=C(Cc1cccnn1)N1OCC[C@@]1(CO)CSc1ccccc1 (gas phase, atoms numbered as in the SMILES, hydrogens last)**

bond,length (Å)
O1=C2,1.223
C2-C3,1.514
C3-C4,1.505
C4:C5,1.400
C5:C6,1.373
C6:C7,1.396
C7:N8,1.325
N8:N9,1.336
C2-N10,1.352
N10-O11,1.410
O11-C12,1.436
C12-C13,1.516
C13-C14,1.538
C14-C15,1.535
C15-O16,1.407
C14-C17,1.531
C17-S18,1.814
S18-C19,1.772
C19:C20,1.396
C20:C21,1.389
C21:C22,1.393
C22:C23,1.390
C23:C24,1.392
N9:C4,1.330
C14-N10,1.476
C24:C19,1.394
C3-H25,1.089
C3-H26,1.090
C5-H27,1.081
C6-H28,1.080
C7-H29,1.081
C12-H30,1.089
C12-H31,1.086
C13-H32,1.089
C13-H33,1.087
C15-H34,1.089
C15-H35,1.090
O16-H36,0.969
C17-H37,1.089
C17-H38,1.090
C20-H39,1.082
C21-H40,1.081
C22-H41,1.081
C23-H42,1.081
C24-H43,1.081

angle,value (degrees)
O1-C2-C3,122.5
O1-C2-N10,121.6
C3-C2-N10,115.9
C2-C3-C4,113.0
C3-C4-C5,120.7
C3-C4-N9,117.3
C5-C4-N9,122.0
C4-C5-C6,117.7
C5-C6-C7,117.2
C6-C7-N8,123.3
C7-N8-N9,119.2
N8-N9-C4,120.7
C2-N10-O11,117.9
C2-N10-C14,127.0